## Computed vibrations (isolated molecules, harmonic)

### C=CN[C@@H]1C[C@@H](N)CC[C@H]2CCN[C@@H](CC)[C@@H]21, C14H27N3

Frequencies (harmonic, cm-1): 44, 50, 78, 107, 123, 145, 152, 184, 206, 211, 246, 251, 273, 280, 296, 319, 332, 370, 385, 396, 412, 423, 452, 474, 524, 556, 565, 595, 678, 688, 718, 767, 776, 804, 817, 828, 842, 875, 887, 893, 917, 948, 957, 985, 994, 995, 1002, 1026, 1036, 1054, 1076, 1083, 1087, 1096, 1126, 1144, 1146, 1155, 1170, 1185, 1195, 1211, 1216, 1236, 1257, 1274, 1287, 1298, 1311, 1317, 1331, 1346, 1350, 1361, 1371, 1374, 1376, 1379, 1386, 1391, 1391, 1400, 1402, 1411, 1421, 1435, 1463, 1478, 1486, 1491, 1493, 1499, 1501, 1502, 1511, 1513, 1519, 1656, 1690, 2966, 2986, 3000, 3003, 3006, 3009, 3021, 3024, 3029, 3037, 3050, 3052, 3055, 3061, 3074, 3084, 3086, 3092, 3110, 3115, 3169, 3179, 3267, 3478, 3498, 3568, 3631
Zero-point energy: 1067 kJ/mol
Entropy at 298.15 K (vibrations below 60 cm^-1 counted as 60): 544.8 J/(mol K)
Rotational constants (GHz): 0.574, 0.401, 0.288

### C=CN[C@@H]1C[C@@H](N)CC[C@H]2CCN[C@H](CC)[C@@H]21, C14H27N3

Frequencies (harmonic, cm-1): 56, 76, 86, 123, 130, 145, 172, 184, 190, 198, 213, 262, 264, 274, 292, 306, 326, 370, 384, 405, 428, 448, 474, 490, 564, 576, 591, 675, 683, 706, 741, 781, 791, 805, 814, 837, 851, 881, 904, 919, 927, 935, 973, 987, 993, 1005, 1020, 1037, 1052, 1064, 1075, 1088, 1091, 1099, 1117, 1148, 1156, 1158, 1183, 1188, 1202, 1223, 1240, 1248, 1264, 1270, 1285, 1302, 1307, 1320, 1324, 1335, 1344, 1349, 1357, 1362, 1380, 1384, 1392, 1402, 1406, 1410, 1417, 1421, 1432, 1434, 1466, 1479, 1480, 1490, 1503, 1506, 1508, 1509, 1517, 1527, 1558, 1655, 1686, 2932, 2979, 2987, 2989, 3010, 3018, 3020, 3025, 3029, 3033, 3037, 3039, 3052, 3054, 3072, 3072, 3077, 3084, 3109, 3120, 3160, 3173, 3260, 3477, 3491, 3528, 3578
Zero-point energy: 1070 kJ/mol
Entropy at 298.15 K (vibrations below 60 cm^-1 counted as 60): 539.1 J/(mol K)
Rotational constants (GHz): 0.533, 0.425, 0.312

### C=CN[C@@H]1C[C@H](N)CC[C@@H]2CCN[C@@H](CC)[C@@H]21, C14H27N3

Frequencies (harmonic, cm-1): 44, 65, 84, 96, 102, 120, 144, 156, 199, 213, 241, 244, 251, 287, 308, 318, 329, 351, 362, 412, 426, 446, 495, 514, 550, 568, 585, 660, 682, 706, 751, 778, 799, 818, 835, 837, 859, 878, 891, 908, 916, 941, 963, 982, 996, 1010, 1014, 1028, 1055, 1065, 1075, 1092, 1102, 1103, 1115, 1120, 1136, 1161, 1188, 1194, 1199, 1216, 1227, 1248, 1265, 1270, 1291, 1298, 1310, 1316, 1325, 1335, 1335, 1357, 1359, 1368, 1371, 1380, 1391, 1398, 1404, 1409, 1412, 1414, 1428, 1439, 1445, 1483, 1488, 1489, 1491, 1496, 1507, 1515, 1522, 1523, 1532, 1657, 1693, 2920, 2961, 2988, 3010, 3012, 3026, 3030, 3033, 3035, 3037, 3040, 3051, 3062, 3075, 3076, 3080, 3092, 3093, 3104, 3115, 3153, 3174, 3255, 3462, 3474, 3532, 3561
Zero-point energy: 1068 kJ/mol
Entropy at 298.15 K (vibrations below 60 cm^-1 counted as 60): 547.9 J/(mol K)
Rotational constants (GHz): 0.545, 0.370, 0.290